Calculated bonds broken and formed (gas phase, 298.15 K, bond dissociation enthalpies in kJ/mol, ±2 kJ/mol)

O=C(C=CCCO)CCO + Br → O=C(C=CCCO)CBr + CO; broken C-C in O=C(C=CCCO)CCO 346.6, Br-H in Br 364.7; formed C-Br in O=C(C=CCCO)CBr 261.0, C-H in CO 401.6; ΔH 711.3 - 662.6 = 48.7 kJ/mol